## Calculated electron affinities of radicals (gas phase, 298.15 K, ±0.6 kcal/mol)

| radical | anion | electron affinity (kcal/mol) |
| --- | --- | --- |
| [CH2]C(=O)CC(O)C=CC(=O)C1CO1 | [CH2-]C(=O)CC(O)C=CC(=O)C1CO1 | 61.6 |
| CC(=O)[CH]C(O)C=CC(=O)C1CO1 | CC(=O)[CH-]C(O)C=CC(=O)C1CO1 | 59.0 |
| CC(=O)CC([O])C=CC(=O)C1CO1 | CC(=O)CC([O-])C=CC(=O)C1CO1 | 65.1 |
| CC(=O)CC(O)C=CC(=O)[C]1CO1 | CC(=O)CC(O)C=CC(=O)[C-]1CO1 | 55.3 |
| [CH2]S(=O)C(=O)C(=O)C1CC1 | [CH2-]S(=O)C(=O)C(=O)C1CC1 | 57.6 |
| CS(=O)C(=O)C(=O)[C]1CC1 | CS(=O)C(=O)C(=O)[C-]1CC1 | 60.8 |
| [C]#Cc1cc(CN)ccc1C(C)=O | [C-]#Cc1cc(CN)ccc1C(C)=O | 83.7 |
| C#Cc1cc(C[NH])ccc1C(C)=O | C#Cc1cc(C[NH-])ccc1C(C)=O | 33.1 |
| C#Cc1cc(CN)ccc1C([CH2])=O | C#Cc1cc(CN)ccc1C([CH2-])=O | 48.8 |